# Conformers of C#CCC(C)(C)C(C)C, calculated (isolated molecules, atoms numbered as in the SMILES, hydrogens last, machine-learned potential, ±0.1 kcal/mol)

| conformer | shape | ΔE (kcal/mol) |
| --- | --- | --- |
| 1 | C2-C3-C4-C5 65°; C3-C4-C7-C8 -180° | 0.00 |
| 2 | C2-C3-C4-C5 58°; C3-C4-C7-C8 -173° | 0.67 |
| 3 | C2-C3-C4-C5 59°; C3-C4-C7-C8 63° | 0.74 |
| 4 | C2-C3-C4-C5 -61°; C3-C4-C7-C8 43° | 1.57 |
| 5 | C2-C3-C4-C5 159°; C3-C4-C7-C8 176° | 2.03 |